Reaction enthalpies from bond strengths (computed, isolated molecules, 298.15 K, bond dissociation enthalpies in kJ/mol, ±1.8 kJ/mol)

CS(=O)(=O)CCBr + [H][H] (hydrogen) -> CBr (bromomethane) + CS(C)(=O)=O (dimethyl sulfone): ΔH -41.9 kJ/mol
  broken: C-C in CS(=O)(=O)CCBr 381.3, H-H in [H][H] (hydrogen) 435.4
  formed: C-H in CBr (bromomethane) 420.9, C-H in CS(C)(=O)=O (dimethyl sulfone) 437.7